Geometry and vibrations (calculated, isolated molecules, Å, at the energy minimum)

O=C(NCc1ccccc1)Nc1ccccc1, C14H14N2O:

Frequencies (harmonic, cm-1): 18, 19, 42, 59, 95, 105, 165, 213, 245, 315, 342, 379, 410, 412, 417, 473, 487, 513, 523, 602, 623, 628, 643, 683, 713, 714, 763, 768, 783, 828, 845, 854, 865, 923, 929, 940, 988, 993, 1004, 1010, 1018, 1018, 1033, 1050, 1050, 1099, 1107, 1140, 1173, 1173, 1196, 1200, 1238, 1252, 1267, 1320, 1324, 1340, 1358, 1369, 1393, 1442, 1483, 1490, 1508, 1532, 1539, 1559, 1633, 1636, 1653, 1654, 1752, 3068, 3136, 3165, 3180, 3180, 3188, 3190, 3197, 3198, 3205, 3206, 3213, 3605, 3631
Zero-point energy: 6.924 eV
Entropy at 298.15 K (vibrations below 60 cm^-1 counted as 60): 506.9 J/(mol K)
Rotational constants (GHz): 0.809, 0.249, 0.227

31
O=C(NCc1ccccc1)Nc1ccccc1 C14H14N2O
H 3.5843 -1.8450 2.3755
C 2.5071 -1.9315 2.3458
C 1.7745 -1.9059 3.5297
H -0.9120 -0.3139 -0.4864
H 2.4222 -2.0891 0.2001
C 0.6685 -0.5921 -1.7312
C -0.2373 -2.2993 -0.2525
N 0.5913 0.7146 -2.1799
C -1.7185 1.4758 -1.9311
O 1.6044 -1.3000 -2.0637
H 1.4616 1.0183 -2.5819
H -3.6783 2.2907 -1.6725
H 1.1749 3.1440 -1.3650
C 0.1105 2.9657 -1.4393
C -0.7939 3.9748 -1.1359
H -1.2402 -2.6998 -0.1077
C 0.4693 -2.1894 1.0746
C -0.2563 -2.1668 2.2634
C 1.8603 -2.0730 1.1245
H 2.2809 -1.7973 4.4784
C 0.3910 -2.0253 3.4876
C -2.1623 3.7348 -1.2011
H 0.3045 -2.9630 -0.9213
N -0.3603 -1.0224 -0.9415
C -0.3452 1.7072 -1.8348
H -1.3345 -2.2652 2.2326
H -2.0739 0.5188 -2.2847
H -0.4270 4.9453 -0.8335
H -0.1832 -2.0108 4.4032
C -2.6175 2.4829 -1.5982
H -2.8653 4.5164 -0.9531

O=C(NCl)N[N+](=O)[O-], CH2ClN3O3:

Frequencies (harmonic, cm-1): 62, 90, 142, 174, 273, 372, 441, 523, 578, 707, 728, 778, 783, 905, 1004, 1070, 1200, 1373, 1402, 1485, 1664, 1817, 3574, 3608
Zero-point energy: 1.535 eV
Entropy at 298.15 K (vibrations below 60 cm^-1 counted as 60): 372.1 J/(mol K)
Rotational constants (GHz): 4.126, 0.964, 0.788

10
O=C(NCl)N[N+](=O)[O-] CH2ClN3O3
N 1.1741 -0.2170 1.0593
N -0.3252 -0.0803 -1.4267
Cl -1.0683 0.4974 -2.8210
N -0.1986 -0.2113 0.9140
C -0.9540 0.1298 -0.2431
O 1.5702 -0.1797 2.2037
O -2.0909 0.4841 -0.0812
H 0.6819 -0.1486 -1.4452
H -0.6541 0.0141 1.7858
O 1.8650 -0.2885 0.0544